# Reaction energies, computed (isolated molecules, 298.15 K, ±3 kJ/mol)

reaction                                                                        heat of reaction (kJ/mol)
CC1(C(N)=O)CCSC1 + chlorine, ClCl = NC(=O)C1(CCl)CCSC1 + hydrogen chloride, Cl  -115
CC1(C(N)=O)CCSC1 + hydrogen peroxide, OO = CC1(C(N)=O)CCS(=O)C1 + water, O      -229
CC1(C(N)=O)CCSC1 + chlorine, ClCl = CC1(C(N)=O)CSCC1Cl + hydrogen chloride, Cl  -117
CC1(C(N)=O)CCSC1 + methane, C = CC1(C)CCSC1 + formamide, NC=O                   34
CC1(C(N)=O)CCSC1 + water, O = CC1(C(=O)O)CCSC1 + ammonia, N                     7
CC1(C)CCOC1CO = CC1(C)CCOC1C=O + hydrogen, [H][H]                               80
CC1(C)CCOC1CO + chlorine, ClCl = CC1(C)CC(Cl)OC1CO + hydrogen chloride, Cl      -144
CC1(C)CCOC1CO + methane, C = CC1OCCC1(C)C + methanol, CO                        25
CC1(C)CCOC1CO + chlorine, ClCl = CC1(C)CCOC1C(O)Cl + hydrogen chloride, Cl      -140
CC1(C)CCOC1CO = C=C1OCCC1(C)C + water, O                                        15
CC1(C=NO)SC1CN + methane, C = CC1SC1(C)C=NO + methylamine, CN                   26
CC1(C=NO)SC1CN + chlorine, ClCl = CC1(C=NO)SC1(Cl)CN + hydrogen chloride, Cl    -114
CC1(C=NO)SC1CN + hydrogen, [H][H] = CC1(CNO)SC1CN                               -58
CC1(C=NO)SC1CN + methane, C = C=NO + CC1(C)SC1CN                                28
CC1(C=NO)SC1CN + hydrogen peroxide, OO = CC1(C=NO)C(CN)S1=O + water, O          -215
CC1(C=NO)SC1CN + chlorine, ClCl = NCC1SC1(C=NO)CCl + hydrogen chloride, Cl      -110
CC1(C=O)CC1 + hydrogen, [H][H] = CC1(CO)CC1                                     -60
CC1(C=O)CC1 + methanol, CO = COC(O)C1(C)CC1                                     -37
CC1(C=O)CC1 + hydrogen, [H][H] = CCC(C)C=O                                      -131
CC1(C=O)CC1 + hydroxylamine, NO = CC1(C=NO)CC1 + water, O                       -40
CC1(C=O)CC1 + chlorine, ClCl = CC1(C=O)CC1Cl + hydrogen chloride, Cl            -110
CC1(C=O)CC1 + methane, C = formaldehyde, C=O + CC1(C)CC1                        57
CC1(C=O)CC1 + chlorine, ClCl = O=CC1(CCl)CC1 + hydrogen chloride, Cl            -113